# Isomers (calculated, isolated molecules, 298.15 K, from a machine-learned potential, ±0.2 kcal/mol)

## C10H8N4O2

| isomer | ΔH relative to the lowest isomer listed (kcal/mol) |
| --- | --- |
| NC(=O)c1nccc2nc(/C=N\O)ccc12 | 1.7 |
| NC(=O)c1nccc2nc(/C=N/O)ccc12 | 0.0 |

## C8H6F3NO2

| isomer | ΔH relative to the lowest isomer listed (kcal/mol) |
| --- | --- |
| O=C1N[C@@H](C(F)(F)F)[C@@H]1c1ccco1 | 0.0 |
| O=C1N[C@@H](C(F)(F)F)[C@H]1c1ccco1 | 2.0 |